Calculated bonds broken and formed (isolated molecules, 298.15 K, bond dissociation enthalpies in kcal/mol, ±0.6 kcal/mol)

C#CCC=Cc1cccc(C(C)=O)c1 + ammonia (N) -> methylamine (CN) + C#CCC=Cc1cccc(C=O)c1: ΔH 17.2 kcal/mol
  broken: C-C in C#CCC=Cc1cccc(C(C)=O)c1 85.0, N-H in ammonia (N) 107.2
  formed: C-N in methylamine (CN) 84.2, C-H in C#CCC=Cc1cccc(C=O)c1 90.8

CS(=O)(=O)CC(=O)Nc1cccc(N)c1 + water (O) -> hydroxylamine (NO) + CS(=O)(=O)CC(=O)Nc1ccccc1: ΔH 47.2 kcal/mol
  broken: N-C in CS(=O)(=O)CC(=O)Nc1cccc(N)c1 104.9, O-H in water (O) 118.6
  formed: N-O in hydroxylamine (NO) 63.6, C-H in CS(=O)(=O)CC(=O)Nc1ccccc1 112.7

Cc1csc(C(N)=O)n1 + ammonia (N) -> methylamine (CN) + NC(=O)c1nccs1: ΔH 15.5 kcal/mol
  broken: C-C in Cc1csc(C(N)=O)n1 107.4, N-H in ammonia (N) 107.2
  formed: C-N in methylamine (CN) 84.2, C-H in NC(=O)c1nccs1 114.9

C=CC(CC(C=C)c1ccc(C)cc1)OC + water (O) -> C=CC(CO)OC + C=CCc1ccc(C)cc1: ΔH 13.0 kcal/mol
  broken: C-C in C=CC(CC(C=C)c1ccc(C)cc1)OC 69.5, O-H in water (O) 118.6
  formed: C-O in C=CC(CO)OC 97.0, C-H in C=CCc1ccc(C)cc1 78.1